**Calculated reaction enthalpies from bond strengths (isolated molecules, 298.15 K, bond dissociation enthalpies in kJ/mol, from a machine-learned potential, ±1.8 kJ/mol)**

CC(C=O)CCl + methane (C) → CCC(C=O)CCl + hydrogen ([H][H]); broken C-H in CC(C=O)CCl 427.7, C-H in methane (C) 438.0; formed C-C in CCC(C=O)CCl 376.8, H-H in hydrogen ([H][H]) 435.4; ΔH 865.7 - 812.2 = 53.5 kJ/mol